Distorted molecules, computed forces (eV/Å, ±0.009) and positions (Å). Atoms in the order of the SMILES, hydrogens last

CSCNC(=O)CC(F)(F)F:

Energy above the relaxed shape: 0.598 eV

19
forces, positions
C -1.938 -1.493 -0.694 -0.489 0.415 -2.491
S 1.063 0.956 0.493 -1.526 -1.106 -2.123
C -0.031 0.189 -0.392 -0.391 -1.849 -0.893
N -7.207 -2.881 -0.489 -0.155 -1.056 0.315
C 5.950 3.322 -0.619 0.905 -0.436 0.576
O -1.153 -0.371 0.928 1.923 -0.440 -0.155
C -0.737 -1.159 0.584 0.945 0.455 1.803
C 0.208 1.160 0.021 -0.122 1.490 1.858
F 0.019 -0.350 -0.911 0.047 2.315 2.923
F -0.363 -0.343 1.022 -0.090 2.237 0.716
F -0.032 -0.011 -0.308 -1.353 0.981 1.996
H 0.146 0.761 1.030 -0.382 0.992 -1.621
H 1.222 -0.370 -0.313 0.427 0.100 -2.897
H -0.108 0.292 0.000 -1.048 0.930 -3.259
H 0.034 0.040 0.401 -0.845 -2.813 -0.680
H 0.325 0.023 -0.046 0.563 -2.017 -1.364
H 1.877 -0.309 -0.764 -1.050 -0.856 0.850
H -0.039 0.017 0.150 0.842 -0.164 2.692
H 0.766 0.528 -0.097 1.899 0.914 1.834

F/C=C\[C@H]1C[C@@H]1C(F)(F)F:

Energy above the relaxed shape: 2.755 eV

16
forces, positions
F 0.776 -1.444 1.117 -0.195 2.609 -0.843
C -3.354 3.189 -1.516 1.109 2.065 -0.785
C 0.221 -4.051 1.388 1.508 0.924 -0.393
C -0.746 4.375 -3.335 0.722 -0.186 0.362
C -1.140 -4.448 2.018 -0.338 0.291 1.238
C 2.207 2.225 4.490 -0.674 -0.564 -0.223
C -6.032 5.016 -6.721 -1.023 -1.996 -0.071
F 1.664 -3.095 2.440 -0.513 -2.609 0.848
F 2.852 -0.720 0.701 -2.511 -2.018 -0.014
F 0.582 -1.110 2.475 -0.866 -2.436 -1.424
H 2.053 1.155 -0.972 1.595 2.780 -1.333
H -0.374 0.252 0.388 2.537 0.680 -0.683
H 1.317 -2.530 1.316 1.423 -0.897 0.526
H 0.125 1.137 -2.247 -0.476 -0.363 2.218
H 0.036 0.530 -0.988 -0.618 1.290 1.498
H -0.185 -0.479 -0.553 -1.113 0.124 -0.914